## Effects of one substituent, calculated (isolated molecules, 298.15 K, from a machine-learned potential, ±2 kJ/mol)

### Bond dissociation enthalpy

{"substituent": "formyl", "molecule": "NCCNc1cccc(C=O)c1", "product": "[CH2]CN + [NH]c1cccc(C=O)c1", "bond_dissociation_enthalpy_kj_per_mol": 320.3}
{"substituent": "mercapto", "molecule": "NCCNc1cccc(S)c1", "product": "[CH2]CN + [NH]c1cccc(S)c1", "bond_dissociation_enthalpy_kj_per_mol": 318.1}
{"substituent": "fluoro", "molecule": "NCCNc1cccc(F)c1", "product": "[CH2]CN + [NH]c1cccc(F)c1", "bond_dissociation_enthalpy_kj_per_mol": 320.5}
{"substituent": "carboxy", "molecule": "NCCNc1cccc(C(=O)O)c1", "product": "[CH2]CN + [NH]c1cccc(C(=O)O)c1", "bond_dissociation_enthalpy_kj_per_mol": 320.8}
{"substituent": "acetoxy", "molecule": "CC(=O)Oc1cccc(NCCN)c1", "product": "CC(=O)Oc1cccc([NH])c1 + [CH2]CN", "bond_dissociation_enthalpy_kj_per_mol": 318.2}
{"substituent": "ethynyl", "molecule": "C#Cc1cccc(NCCN)c1", "product": "C#Cc1cccc([NH])c1 + [CH2]CN", "bond_dissociation_enthalpy_kj_per_mol": 319.2}
{"substituent": "acetyl", "molecule": "CC(=O)c1cccc(NCCN)c1", "product": "CC(=O)c1cccc([NH])c1 + [CH2]CN", "bond_dissociation_enthalpy_kj_per_mol": 318.4}
{"substituent": "methylthio", "molecule": "CSc1cccc(NCCN)c1", "product": "CSc1cccc([NH])c1 + [CH2]CN", "bond_dissociation_enthalpy_kj_per_mol": 313.7}

{"substituent": "hydroxymethyl", "molecule": "CS(=O)(=O)c1cc2cccc(CO)c2[nH]1", "product": "CS(=O)(=O)c1cc2[c]ccc(CO)c2[nH]1 + [H]", "bond_dissociation_enthalpy_kj_per_mol": 475.6}
{"substituent": "amino", "molecule": "CS(=O)(=O)c1cc2cccc(N)c2[nH]1", "product": "CS(=O)(=O)c1cc2[c]ccc(N)c2[nH]1 + [H]", "bond_dissociation_enthalpy_kj_per_mol": 478.7}
{"substituent": "trifluoromethyl", "molecule": "CS(=O)(=O)c1cc2cccc(C(F)(F)F)c2[nH]1", "product": "CS(=O)(=O)c1cc2[c]ccc(C(F)(F)F)c2[nH]1 + [H]", "bond_dissociation_enthalpy_kj_per_mol": 476.3}
{"substituent": "acetoxy", "molecule": "CC(=O)Oc1cccc2cc(S(C)(=O)=O)[nH]c12", "product": "CC(=O)Oc1cc[c]c2cc(S(C)(=O)=O)[nH]c12 + [H]", "bond_dissociation_enthalpy_kj_per_mol": 477.8}
{"substituent": "mercapto", "molecule": "CS(=O)(=O)c1cc2cccc(S)c2[nH]1", "product": "CS(=O)(=O)c1cc2[c]ccc(S)c2[nH]1 + [H]", "bond_dissociation_enthalpy_kj_per_mol": 475.9}
{"substituent": "methylsulfonyl", "molecule": "CS(=O)(=O)c1cc2cccc(S(C)(=O)=O)c2[nH]1", "product": "CS(=O)(=O)c1cc2[c]ccc(S(C)(=O)=O)c2[nH]1 + [H]", "bond_dissociation_enthalpy_kj_per_mol": 475.4}
{"substituent": "ethyl", "molecule": "CCc1cccc2cc(S(C)(=O)=O)[nH]c12", "product": "CCc1cc[c]c2cc(S(C)(=O)=O)[nH]c12 + [H]", "bond_dissociation_enthalpy_kj_per_mol": 475.9}
{"substituent": "nitro", "molecule": "CS(=O)(=O)c1cc2cccc([N+](=O)[O-])c2[nH]1", "product": "CS(=O)(=O)c1cc2[c]ccc([N+](=O)[O-])c2[nH]1 + [H]", "bond_dissociation_enthalpy_kj_per_mol": 477.0}

### Proton affinity

{"substituent": "H", "molecule": "NC(=O)NO", "product": "NC(=[OH+])NO", "proton_affinity_kj_per_mol": 860.4}
{"substituent": "nitro", "molecule": "O=C(NO)N[N+](=O)[O-]", "product": "O=[N+]([O-])NC(=[OH+])NO", "proton_affinity_kj_per_mol": 812.3}
{"substituent": "cyano", "molecule": "N#CNC(=O)NO", "product": "N#CNC(=[OH+])NO", "proton_affinity_kj_per_mol": 801.2}
{"substituent": "propynyl", "molecule": "CC#CNC(=O)NO", "product": "CC#CNC(=[OH+])NO", "proton_affinity_kj_per_mol": 875.3}
{"substituent": "4-methylphenyl", "molecule": "Cc1ccc(NC(=O)NO)cc1", "product": "Cc1ccc(NC(=[OH+])NO)cc1", "proton_affinity_kj_per_mol": 899.2}
{"substituent": "hydroxy", "molecule": "O=C(NO)NO", "product": "ONC(=[OH+])NO", "proton_affinity_kj_per_mol": 854.7}
{"substituent": "4-chlorophenyl", "molecule": "O=C(NO)Nc1ccc(Cl)cc1", "product": "ONC(=[OH+])Nc1ccc(Cl)cc1", "proton_affinity_kj_per_mol": 876.1}
{"substituent": "2-furyl", "molecule": "O=C(NO)Nc1ccco1", "product": "ONC(=[OH+])Nc1ccco1", "proton_affinity_kj_per_mol": 874.2}